Reaction enthalpies from bond strengths (computed, gas phase, 298.15 K, bond dissociation enthalpies in kcal/mol, ±0.6 kcal/mol)

CC(=O)c1cccc2ccc(CO)cc12 + N → NC(=O)c1cccc2ccc(CO)cc12 + C; broken C-C in CC(=O)c1cccc2ccc(CO)cc12 82.4, N-H in N 107.2; formed C-N in NC(=O)c1cccc2ccc(CO)cc12 96.8, C-H in C 104.7; ΔH 189.6 - 201.5 = -11.9 kcal/mol

CC(=O)c1cccc2ccc(N)cc12 + F → CF + Nc1ccc2cccc(C=O)c2c1; broken C-C in CC(=O)c1cccc2ccc(N)cc12 81.9, F-H in F 136.3; formed C-F in CF 110.3, C-H in Nc1ccc2cccc(C=O)c2c1 90.2; ΔH 218.2 - 200.5 = 17.7 kcal/mol

CC(=O)c1cccc2ccc(O)cc12 + C → CO + CC(=O)c1cccc2ccccc12; broken O-C in CC(=O)c1cccc2ccc(O)cc12 112.8, C-H in C 104.7; formed O-C in CO 91.8, C-H in CC(=O)c1cccc2ccccc12 112.5; ΔH 217.5 - 204.3 = 13.2 kcal/mol